## Vibrations, computed (isolated molecules, harmonic)

### N#CC/C=C/OCC1CC1, C8H11NO

Vibrational wavenumbers, cm⁻¹: 37, 63, 90, 116, 139, 202, 251, 318, 325, 360, 390, 438, 558, 710, 778, 782, 828, 857, 882, 933, 952, 958, 984, 1015, 1048, 1057, 1071, 1081, 1136, 1202, 1206, 1227, 1243, 1246, 1294, 1311, 1348, 1380, 1392, 1454, 1477, 1484, 1515, 1524, 1713, 2301, 2999, 3047, 3047, 3080, 3147, 3152, 3180, 3199, 3209, 3234, 3247
Zero-point energy: 461.9 kJ/mol
Entropy at 298.15 K (vibrations below 60 cm^-1 counted as 60): 425.7 J/(mol K)
Rotational constants (GHz): 5.009, 0.456, 0.433

### N#CC/C=C\OCC1CC1, C8H11NO

Vibrational wavenumbers, cm⁻¹: 17, 33, 67, 103, 168, 194, 242, 320, 356, 367, 413, 487, 571, 676, 752, 776, 815, 854, 914, 923, 936, 943, 963, 982, 1046, 1056, 1083, 1092, 1139, 1145, 1202, 1207, 1224, 1245, 1278, 1318, 1326, 1380, 1425, 1448, 1475, 1476, 1504, 1521, 1727, 2296, 3011, 3058, 3113, 3120, 3145, 3150, 3161, 3176, 3216, 3234, 3246
Zero-point energy: 461.3 kJ/mol
Entropy at 298.15 K (vibrations below 60 cm^-1 counted as 60): 428.0 J/(mol K)
Rotational constants (GHz): 2.500, 0.603, 0.540

### C(#C[C@@H]1CCCCCN1)c1ccccc1, C14H17N

Vibrational wavenumbers, cm⁻¹: 6, 33, 44, 90, 128, 180, 199, 260, 280, 308, 334, 349, 408, 425, 476, 507, 519, 523, 552, 613, 632, 702, 703, 757, 768, 774, 843, 858, 858, 881, 915, 933, 981, 989, 993, 1006, 1011, 1018, 1049, 1054, 1065, 1097, 1115, 1142, 1173, 1176, 1196, 1218, 1243, 1256, 1278, 1296, 1306, 1320, 1332, 1352, 1360, 1372, 1392, 1392, 1404, 1408, 1477, 1478, 1486, 1488, 1496, 1505, 1513, 1530, 1620, 1649, 2282, 2984, 3012, 3029, 3031, 3037, 3043, 3065, 3077, 3080, 3084, 3090, 3182, 3190, 3198, 3205, 3211, 3554
Zero-point energy: 732.4 kJ/mol
Entropy at 298.15 K (vibrations below 60 cm^-1 counted as 60): 483.1 J/(mol K)
Rotational constants (GHz): 1.701, 0.224, 0.211